Enthalpies of isomers, calculated (gas phase, 298.15 K, ±0.011 eV)

**C3H4BrNO3**

| isomer | ΔH relative to the lowest isomer listed (eV) |
| --- | --- |
| O=C(CO)O/N=C\Br | 0.000 |
| O=C(CO)O/N=C/Br | 0.084 |

**C18H31FN2O**

| isomer | ΔH relative to the lowest isomer listed (eV) |
| --- | --- |
| CC(C)[C@@]12CCNC[C@@]1(NC(=O)C1CCC1)CC[C@H](F)CC2 | 0.144 |
| CC(C)[C@@]12CCNC[C@]1(NC(=O)C1CCC1)CC[C@@H](F)CC2 | 0.000 |
| CC(C)[C@@]12CCNC[C@]1(NC(=O)C1CCC1)CC[C@H](F)CC2 | 0.145 |
| CC(C)[C@@]12CCNC[C@@]1(NC(=O)C1CCC1)CC[C@@H](F)CC2 | 0.130 |